Conformers, computed (isolated molecules, atoms numbered as in the SMILES, hydrogens last, from a machine-learned potential, ±0.1 kcal/mol):

COCC(=O)C(=O)[C@H]1CO1

conformer: shape | energy above the lowest (kcal/mol)
- 1: C1-O2-C3-C4 -75°; O2-C3-C4-O5 0°; C3-C4-C6-O7 53°; C4-C6-C8-C9 -36° | 0.00
- 2: C1-O2-C3-C4 77°; O2-C3-C4-O5 -2°; C3-C4-C6-O7 1°; C4-C6-C8-C9 137° | 0.21
- 3: C1-O2-C3-C4 -76°; O2-C3-C4-O5 3°; C3-C4-C6-O7 -5°; C4-C6-C8-C9 138° | 0.26
- 4: C1-O2-C3-C4 -164°; O2-C3-C4-O5 -124°; C3-C4-C6-O7 29°; C4-C6-C8-C9 137° | 1.42

C#Cc1ccc(C(=O)O)[nH]1

- 1: C5-C6-C7-O8 180°; C6-C7-O9-H14 180° | 0.00
- 2: C5-C6-C7-O8 0°; C6-C7-O9-H14 -180° | 1.16
- 3: C5-C6-C7-O8 -180°; C6-C7-O9-H14 0° | 4.53

C#Cc1cc(CO)cc(NC(=O)OB(O)c2cccc(F)c2)c1

- 1: C4-C5-C6-O7 -132°; C5-C6-O7-H28 58°; C8-C9-N10-C11 9°; C9-N10-C11-O12 -2°; N10-C11-O13-B14 180°; hydrogen bond O15-H···O12 1.87 Å | 0.00
- 2: C4-C5-C6-O7 -2°; C5-C6-O7-H28 179°; C8-C9-N10-C11 -5°; C9-N10-C11-O12 0°; N10-C11-O13-B14 180°; hydrogen bond O15-H···O12 1.85 Å | 0.15
- 3: C4-C5-C6-O7 -94°; C5-C6-O7-H28 -67°; C8-C9-N10-C11 -48°; C9-N10-C11-O12 179°; N10-C11-O13-B14 172°; hydrogen bond O15-H···O12 1.89 Å | 0.85
- 4: C4-C5-C6-O7 146°; C5-C6-O7-H28 -63°; C8-C9-N10-C11 136°; C9-N10-C11-O12 -175°; N10-C11-O13-B14 -180°; hydrogen bond O15-H···O12 1.85 Å | 0.93

COCCC(=O)c1ccc(C)cc1

- 1: C1-O2-C3-C4 -180°; O2-C3-C4-C5 -180°; C3-C4-C5-O6 0°; C4-C5-C7-C8 0° | 0.00
- 2: C1-O2-C3-C4 176°; O2-C3-C4-C5 -68°; C3-C4-C5-O6 -74°; C4-C5-C7-C8 -19° | 0.62
- 3: C1-O2-C3-C4 -172°; O2-C3-C4-C5 75°; C3-C4-C5-O6 16°; C4-C5-C7-C8 176° | 0.66
- 4: C1-O2-C3-C4 176°; O2-C3-C4-C5 177°; C3-C4-C5-O6 95°; C4-C5-C7-C8 180° | 1.34
- 5: C1-O2-C3-C4 78°; O2-C3-C4-C5 176°; C3-C4-C5-O6 3°; C4-C5-C7-C8 1° | 1.62

CO[C@]1(P(C)C)CSCC(N(C)C)(N(C)C)[C@@]1(S)OC(F)(F)F

- 1: C1-O2-C3-P4 138°; O2-C3-P4-C5 -52°; C9-C10-N11-C12 -20°; C9-C10-N14-C15 60°; C10-C17-S18-H49 18°; O2 on C3 equatorial; P4 on C3 axial; N11 on C10 axial; N14 on C10 equatorial; S18 on C17 axial; O19 on C17 equatorial | 0.00
- 2: C1-O2-C3-P4 109°; O2-C3-P4-C5 -38°; C9-C10-N11-C12 -33°; C9-C10-N14-C15 68°; C10-C17-S18-H49 -170°; O2 on C3 equatorial; P4 on C3 axial; N11 on C10 axial; N14 on C10 equatorial; S18 on C17 axial; O19 on C17 equatorial | 0.83
- 3: C1-O2-C3-P4 109°; O2-C3-P4-C5 -38°; C9-C10-N11-C12 -44°; C9-C10-N14-C15 -158°; C10-C17-S18-H49 -175°; O2 on C3 equatorial; P4 on C3 axial; N11 on C10 axial; N14 on C10 equatorial; S18 on C17 axial; O19 on C17 equatorial | 1.62
- 4: C1-O2-C3-P4 -49°; O2-C3-P4-C5 -41°; C9-C10-N11-C12 -14°; C9-C10-N14-C15 -63°; C10-C17-S18-H49 -156°; O2 on C3 equatorial; P4 on C3 axial; N11 on C10 axial; N14 on C10 equatorial; S18 on C17 axial; O19 on C17 equatorial | 2.47
- 5: C1-O2-C3-P4 109°; O2-C3-P4-C5 -40°; C9-C10-N11-C12 -168°; C9-C10-N14-C15 -162°; C10-C17-S18-H49 -174°; O2 on C3 equatorial; P4 on C3 axial; N11 on C10 axial; N14 on C10 equatorial; S18 on C17 axial; O19 on C17 equatorial | 2.83

CCc1c(CSC)c(NC(C)=O)n(C)c1S(N)(=O)=O

- 1: C1-C2-C3-C4 89°; C3-C4-C5-S6 116°; C4-C5-S6-C7 -59°; C4-C8-N9-C10 -118°; C8-N9-C10-C11 169° | 0.00
- 2: C1-C2-C3-C4 88°; C3-C4-C5-S6 118°; C4-C5-S6-C7 -59°; C4-C8-N9-C10 -118°; C8-N9-C10-C11 170° | 0.02
- 3: C1-C2-C3-C4 -98°; C3-C4-C5-S6 123°; C4-C5-S6-C7 -59°; C4-C8-N9-C10 -118°; C8-N9-C10-C11 172° | 0.40
- 4: C1-C2-C3-C4 85°; C3-C4-C5-S6 -111°; C4-C5-S6-C7 -173°; C4-C8-N9-C10 117°; C8-N9-C10-C11 -172° | 1.82
- 5: C1-C2-C3-C4 93°; C3-C4-C5-S6 -111°; C4-C5-S6-C7 -173°; C4-C8-N9-C10 117°; C8-N9-C10-C11 -171° | 1.87